# Conformers of ClC[SiH2]C[C@@H]1CO1, calculated (isolated molecules, atoms numbered as in the SMILES, hydrogens last, machine-learned potential, ±0.1 kcal/mol)

conformer: shape, relative energy (kcal/mol)
1: Cl1-C2-Si3-C4 -62°; C2-Si3-C4-C5 -70°; Si3-C4-C5-C6 131°, 0.00
2: Cl1-C2-Si3-C4 -180°; C2-Si3-C4-C5 -57°; Si3-C4-C5-C6 138°, 0.46
3: Cl1-C2-Si3-C4 174°; C2-Si3-C4-C5 69°; Si3-C4-C5-C6 51°, 0.54
4: Cl1-C2-Si3-C4 -69°; C2-Si3-C4-C5 69°; Si3-C4-C5-C6 -97°, 1.01
5: Cl1-C2-Si3-C4 60°; C2-Si3-C4-C5 -178°; Si3-C4-C5-C6 -89°, 1.12